Computed conformers (isolated molecules, atoms numbered as in the SMILES, hydrogens last, machine-learned potential, ±0.1 kcal/mol)

CN(/C=C\O)CS(C)(=O)=O

conformer	shape	ΔE (kcal/mol)
1	C1-N2-C3-C4 -145°; C3-C4-O5-H16 -9°; C1-N2-C6-S7 109°; N2-C6-S7-C8 -58°; hydrogen bond O5-H···O9 1.86 Å	0.00
2	C1-N2-C3-C4 127°; C3-C4-O5-H16 -6°; C1-N2-C6-S7 74°; N2-C6-S7-C8 90°	1.45
3	C1-N2-C3-C4 144°; C3-C4-O5-H16 -42°; C1-N2-C6-S7 -66°; N2-C6-S7-C8 -171°; hydrogen bond O5-H···O9 1.79 Å	2.04
4	C1-N2-C3-C4 -177°; C3-C4-O5-H16 -174°; C1-N2-C6-S7 71°; N2-C6-S7-C8 67°	2.60
5	C1-N2-C3-C4 96°; C3-C4-O5-H16 2°; C1-N2-C6-S7 -171°; N2-C6-S7-C8 44°	2.93

C[Si](C)(C)C[C@@H](CC=O)c1ccc([N+](=O)[O-])cc1

conformer	shape	ΔE (kcal/mol)
1	C1-Si2-C5-C6 -167°; Si2-C5-C6-C7 176°; C5-C6-C7-C8 -167°; C6-C7-C8-O9 9°; C5-C6-C10-C11 121°	0.00
2	C1-Si2-C5-C6 -166°; Si2-C5-C6-C7 174°; C5-C6-C7-C8 -71°; C6-C7-C8-O9 -7°; C5-C6-C10-C11 -59°	0.06
3	C1-Si2-C5-C6 -48°; Si2-C5-C6-C7 176°; C5-C6-C7-C8 -64°; C6-C7-C8-O9 125°; C5-C6-C10-C11 119°	1.10
4	C1-Si2-C5-C6 -48°; Si2-C5-C6-C7 176°; C5-C6-C7-C8 -177°; C6-C7-C8-O9 -128°; C5-C6-C10-C11 -61°	1.32
5	C1-Si2-C5-C6 63°; Si2-C5-C6-C7 85°; C5-C6-C7-C8 -162°; C6-C7-C8-O9 10°; C5-C6-C10-C11 -48°	1.52

CS(=O)(=O)[C@@H]1CC(=O)OC1=O

conformer	shape	ΔE (kcal/mol)
1	C1-S2-C5-C6 179°	0.00
2	C1-S2-C5-C6 73°	3.40
3	C1-S2-C5-C6 -71°	4.76

C[C@@]1(OCCCO)[C@@H](NO)CCC[C@@H]1S(N)(=O)=O

conformer	shape	ΔE (kcal/mol)
1	C1-C2-O3-C4 55°; C2-O3-C4-C5 -148°; O3-C4-C5-C6 68°; C4-C5-C6-O7 64°; C5-C6-O7-H28 -169°; C1 on C2 equatorial; O3 on C2 axial; N9 on C8 axial; S15 on C14 equatorial; hydrogen bond N16-H···O3 2.14 Å	0.00
2	C1-C2-O3-C4 57°; C2-O3-C4-C5 -163°; O3-C4-C5-C6 85°; C4-C5-C6-O7 -45°; C5-C6-O7-H28 -45°; C1 on C2 equatorial; O3 on C2 axial; N9 on C8 axial; S15 on C14 equatorial; hydrogen bond O7-H···O17 2.09 Å	2.33
3	C1-C2-O3-C4 -44°; C2-O3-C4-C5 179°; O3-C4-C5-C6 177°; C4-C5-C6-O7 60°; C5-C6-O7-H28 177°; C1 on C2 axial; O3 on C2 equatorial; N9 on C8 equatorial; S15 on C14 axial; hydrogen bond O10-H···O3 1.90 Å	2.61
4	C1-C2-O3-C4 36°; C2-O3-C4-C5 174°; O3-C4-C5-C6 -60°; C4-C5-C6-O7 73°; C5-C6-O7-H28 -39°; C1 on C2 equatorial; O3 on C2 axial; N9 on C8 axial; S15 on C14 equatorial; hydrogen bond O7-H···O3 1.96 Å	2.77
5	C1-C2-O3-C4 53°; C2-O3-C4-C5 -172°; O3-C4-C5-C6 -177°; C4-C5-C6-O7 -61°; C5-C6-O7-H28 -178°; C1 on C2 equatorial; O3 on C2 axial; N9 on C8 axial; S15 on C14 equatorial	2.94

C[C@@]1(OCCCO)[C@H](NO)CCC[C@@H]1S(N)(=O)=O

conformer	shape	ΔE (kcal/mol)
1	C1-C2-O3-C4 46°; C2-O3-C4-C5 150°; O3-C4-C5-C6 28°; C4-C5-C6-O7 -76°; C5-C6-O7-H28 103°; C1 on C2 axial; O3 on C2 equatorial; N9 on C8 axial; S15 on C14 axial; hydrogen bond O7-H···O18 1.81 Å; hydrogen bond O10-H···O7 1.82 Å	0.00
2	C1-C2-O3-C4 57°; C2-O3-C4-C5 168°; O3-C4-C5-C6 -58°; C4-C5-C6-O7 -53°; C5-C6-O7-H28 77°; C1 on C2 axial; O3 on C2 equatorial; N9 on C8 axial; S15 on C14 axial; hydrogen bond O10-H···O17 1.79 Å; hydrogen bond N16-H···O3 2.25 Å	0.83
3	C1-C2-O3-C4 16°; C2-O3-C4-C5 170°; O3-C4-C5-C6 -55°; C4-C5-C6-O7 -53°; C5-C6-O7-H28 -173°; C1 on C2 equatorial; O3 on C2 axial; N9 on C8 equatorial; S15 on C14 equatorial; hydrogen bond N9-H···O7 2.17 Å	1.16
4	C1-C2-O3-C4 -34°; C2-O3-C4-C5 -175°; O3-C4-C5-C6 57°; C4-C5-C6-O7 -75°; C5-C6-O7-H28 46°; C1 on C2 equatorial; O3 on C2 axial; N9 on C8 equatorial; S15 on C14 equatorial; hydrogen bond O7-H···O3 1.97 Å	2.11
5	C1-C2-O3-C4 60°; C2-O3-C4-C5 -171°; O3-C4-C5-C6 -178°; C4-C5-C6-O7 -61°; C5-C6-O7-H28 -68°; C1 on C2 equatorial; O3 on C2 axial; N9 on C8 equatorial; S15 on C14 equatorial; hydrogen bond N16-H···O3 2.14 Å	3.31

C[C@]1(OCCCO)[C@@H](NO)CCC[C@@H]1S(N)(=O)=O

conformer	shape	ΔE (kcal/mol)
1	C1-C2-O3-C4 -33°; C2-O3-C4-C5 -164°; O3-C4-C5-C6 58°; C4-C5-C6-O7 54°; C5-C6-O7-H28 175°; C1 on C2 equatorial; O3 on C2 axial; N9 on C8 equatorial; S15 on C14 axial; hydrogen bond N9-H···O7 2.18 Å	0.00
2	C1-C2-O3-C4 -8°; C2-O3-C4-C5 179°; O3-C4-C5-C6 -59°; C4-C5-C6-O7 -60°; C5-C6-O7-H28 77°; hydrogen bond O7-H···O17 1.98 Å	0.50
3	C1-C2-O3-C4 11°; C2-O3-C4-C5 173°; O3-C4-C5-C6 -178°; C4-C5-C6-O7 -62°; C5-C6-O7-H28 -180°; C1 on C2 axial; O3 on C2 equatorial; N9 on C8 axial; S15 on C14 equatorial	0.58
4	C1-C2-O3-C4 63°; C2-O3-C4-C5 -161°; O3-C4-C5-C6 -173°; C4-C5-C6-O7 -59°; C5-C6-O7-H28 -177°; C1 on C2 equatorial; O3 on C2 axial; N9 on C8 equatorial; S15 on C14 axial	0.88
5	C1-C2-O3-C4 46°; C2-O3-C4-C5 173°; O3-C4-C5-C6 179°; C4-C5-C6-O7 68°; C5-C6-O7-H28 -77°; C1 on C2 equatorial; O3 on C2 axial; N9 on C8 equatorial; S15 on C14 axial	1.75